**Computed isomers (gas phase, 298.15 K, ±0.3 kcal/mol)**

C10H8F3NO2:

isomer: ΔH relative to the lowest isomer listed (kcal/mol)
- O=C(O)[C@@H]1N[C@H]1c1ccc(C(F)(F)F)cc1: 0.0
- O=C(O)[C@@H]1N[C@@H]1c1ccc(C(F)(F)F)cc1: 3.7

C20H29N3O:

- O=C(Nc1ccnnc1)[C@@H]1CCC[C@@H]2C[C@@H]3CCCC[C@H]3C[C@H]2C1: 0.0
- O=C(Nc1ccnnc1)[C@@H]1CCC[C@H]2C[C@@H]3CCCC[C@@H]3C[C@@H]2C1: 3.5
- O=C(Nc1ccnnc1)[C@@H]1CCC[C@@H]2C[C@H]3CCCC[C@@H]3C[C@H]2C1: 5.6
- O=C(Nc1ccnnc1)[C@@H]1CCC[C@H]2C[C@@H]3CCCC[C@@H]3C[C@H]2C1: 7.1